Computed conformers (isolated molecules, atoms numbered as in the SMILES, hydrogens last, ±0.004 eV)

CC(C)(C)c1cc2ccc(S(C)(=O)=O)cc2o1

conformer: shape, energy above the lowest (eV)
- 1: C1-C2-C5-C6 120°; C9-C10-S11-C12 88°, 0.000
- 2: C1-C2-C5-C6 -121°; C9-C10-S11-C12 84°, 0.000

N#C[C@@]1(NS(=O)(=O)C2(/C=N\O)CC2)CCC[C@@]1(Cl)OB(O)O

- 1: C2-C3-N4-S5 70°; C3-N4-S5-O6 177°; N4-S5-C8-C9 -51°; S5-C8-C9-N10 -78°; C9-N10-O11-H25 25°; hydrogen bond O11-H···O6 1.92 Å, 0.000
- 2: C2-C3-N4-S5 62°; C3-N4-S5-O6 -122°; N4-S5-C8-C9 -64°; S5-C8-C9-N10 107°; C9-N10-O11-H25 -177°, 0.004
- 3: C2-C3-N4-S5 69°; C3-N4-S5-O6 -126°; N4-S5-C8-C9 -58°; S5-C8-C9-N10 -94°; C9-N10-O11-H25 178°, 0.021
- 4: C2-C3-N4-S5 62°; C3-N4-S5-O6 8°; N4-S5-C8-C9 -69°; S5-C8-C9-N10 108°; C9-N10-O11-H25 -179°, 0.092
- 5: C2-C3-N4-S5 71°; C3-N4-S5-O6 178°; N4-S5-C8-C9 -59°; S5-C8-C9-N10 178°; C9-N10-O11-H25 -178°; hydrogen bond N4-H···O22 1.89 Å, 0.141